## Calculated geometry and vibrations (isolated molecules, Å, at the energy minimum)

### C[Si](C)(C)/C=C\[C@@H]1C[C@@H]1C(N)=O, C9H17NOSi

Frequencies (harmonic, cm-1): 20, 42, 57, 88, 111, 140, 152, 168, 170, 179, 200, 223, 231, 241, 274, 302, 342, 423, 473, 533, 576, 602, 621, 676, 690, 699, 705, 716, 758, 776, 784, 818, 838, 863, 863, 871, 888, 930, 1012, 1026, 1071, 1080, 1115, 1124, 1145, 1222, 1266, 1287, 1288, 1295, 1296, 1349, 1426, 1451, 1457, 1460, 1460, 1470, 1471, 1478, 1490, 1628, 1648, 1760, 3025, 3026, 3026, 3106, 3108, 3110, 3110, 3111, 3112, 3112, 3148, 3159, 3170, 3180, 3248, 3604, 3742
Zero-point energy: 6.628 eV
Entropy at 298.15 K (vibrations below 60 cm^-1 counted as 60): 526.9 J/(mol K)
Rotational constants (GHz): 1.515, 0.379, 0.365

29
C9H17NOSi
C -2.24 -0.08 -0.85
H 3.51 -0.06 0.01
H -0.37 0.25 2.53
C -3.05 -1.02 1.93
Si -1.65 -0.97 0.69
C -1.15 -2.72 0.25
H -0.32 -2.74 -0.46
H -3.91 -1.56 1.53
H 0.65 -0.64 -1.00
H -0.84 -3.26 1.14
N 2.01 3.37 -1.38
H -1.99 -3.26 -0.19
H -3.37 -0.02 2.20
H 1.82 1.00 -2.34
H 1.69 0.82 1.53
C 2.10 0.98 -1.29
H 3.06 -1.02 -1.49
H -3.13 -0.58 -1.25
C 2.80 -0.24 -0.78
H 1.33 3.27 -2.10
O 3.11 2.40 0.34
H 2.12 4.27 -0.95
H -2.74 -1.53 2.85
H -2.51 0.95 -0.61
C 0.95 0.28 0.95
C -0.23 -0.06 1.49
C 2.46 2.29 -0.69
H -1.49 -0.06 -1.63
C 1.36 -0.05 -0.43

### C[Si](C)(C)/C=C\[C@@H]1C[C@H]1C(N)=O, C9H17NOSi

Frequencies (harmonic, cm-1): 20, 32, 40, 63, 78, 120, 143, 152, 162, 172, 187, 193, 219, 222, 248, 290, 338, 410, 464, 543, 570, 608, 620, 679, 688, 702, 706, 716, 757, 780, 782, 811, 864, 866, 873, 890, 893, 964, 998, 1009, 1070, 1078, 1106, 1122, 1147, 1227, 1260, 1279, 1288, 1291, 1297, 1343, 1411, 1454, 1458, 1460, 1461, 1470, 1471, 1478, 1492, 1627, 1650, 1756, 3025, 3026, 3027, 3097, 3106, 3108, 3109, 3111, 3113, 3116, 3123, 3146, 3173, 3194, 3248, 3615, 3757
Zero-point energy: 6.612 eV
Entropy at 298.15 K (vibrations below 60 cm^-1 counted as 60): 539.3 J/(mol K)
Rotational constants (GHz): 1.372, 0.412, 0.383

29
C9H17NOSi
H 2.38 1.95 3.70
Si 0.09 -1.27 -1.55
H 2.18 -2.17 -0.58
C 0.65 1.46 2.74
C -1.72 1.58 1.80
O 0.48 0.39 3.29
H 2.39 -0.49 -1.07
H -0.62 -3.48 -0.69
H 1.11 -1.14 -3.81
C -1.07 -2.49 -0.73
H -1.46 2.21 -0.86
H 0.90 -2.82 -3.31
C -1.03 1.23 -0.66
C 0.44 -1.84 -3.30
H -1.32 -2.19 0.29
C -0.86 0.91 0.77
C 1.70 -1.19 -0.60
H -0.88 0.81 -2.67
H -2.01 -2.56 -1.29
C -0.27 1.97 1.69
H -1.98 1.00 2.67
H -0.04 2.92 1.24
H 1.55 -0.88 0.44
H -0.48 -1.90 -3.88
H -2.44 2.30 1.46
N 1.71 2.27 3.03
H 1.87 3.12 2.53
C -0.69 0.42 -1.67
H -0.55 -0.10 1.02

### CC(C)(C)/C=C/OC(=O)[C@@H](CO)C(=O)Oc1nnno1, C11H15N3O6

Frequencies (harmonic, cm-1): 10, 18, 25, 46, 49, 57, 71, 88, 112, 130, 140, 149, 206, 230, 245, 254, 274, 292, 306, 333, 346, 352, 363, 417, 441, 449, 462, 479, 519, 542, 595, 675, 689, 692, 695, 729, 773, 793, 846, 865, 889, 914, 947, 954, 963, 973, 974, 983, 1020, 1048, 1051, 1052, 1072, 1101, 1122, 1129, 1195, 1210, 1232, 1247, 1267, 1282, 1315, 1323, 1331, 1363, 1390, 1400, 1404, 1404, 1425, 1430, 1444, 1487, 1492, 1495, 1511, 1512, 1514, 1527, 1618, 1723, 1793, 1870, 3027, 3028, 3033, 3048, 3098, 3105, 3108, 3108, 3111, 3112, 3114, 3118, 3151, 3252, 3801
Zero-point energy: 7.338 eV
Entropy at 298.15 K (vibrations below 60 cm^-1 counted as 60): 628.3 J/(mol K)
Rotational constants (GHz): 0.376, 0.211, 0.148

35
C11H15N3O6
C -0.15 -1.88 -0.79
O -0.37 -4.72 -1.63
N -0.27 -0.77 4.95
C -0.03 -2.02 3.22
O -0.43 -0.81 3.53
H -1.05 3.26 -2.69
H -1.09 1.75 0.06
H 0.05 3.89 0.85
H 1.28 4.68 -0.15
H -1.55 3.95 -1.14
H -1.99 -2.92 -0.60
N 0.18 -1.88 5.29
H 1.65 3.15 0.67
C -1.01 -2.93 -0.12
H -0.29 4.74 -2.10
H 0.26 -4.15 -2.07
H 2.34 2.13 -1.55
H 0.62 -4.32 0.15
N 0.36 -2.74 4.23
C 0.38 2.94 -1.09
O 0.77 -2.12 -1.54
O -0.56 -0.65 -0.45
C 0.87 3.71 0.15
C 0.13 0.44 -0.98
C -0.38 -4.32 -0.28
O -2.25 -2.53 1.93
H 0.94 0.18 -1.64
C -0.69 3.77 -1.80
H 1.97 3.66 -2.35
H -0.99 -5.05 0.26
C -0.25 1.66 -0.62
O 0.02 -2.39 1.94
H 1.23 2.17 -2.93
C -1.23 -2.59 1.32
C 1.55 2.70 -2.03

### CC(=O)Nc1ccncc1CN, C8H11N3O

Frequencies (harmonic, cm-1): 39, 61, 78, 117, 148, 168, 252, 269, 318, 337, 367, 418, 461, 549, 566, 607, 621, 682, 764, 780, 810, 863, 874, 889, 950, 975, 1003, 1015, 1024, 1043, 1059, 1083, 1175, 1199, 1224, 1264, 1276, 1298, 1339, 1350, 1405, 1423, 1455, 1478, 1496, 1513, 1521, 1563, 1633, 1653, 1656, 1767, 3018, 3054, 3060, 3128, 3150, 3167, 3177, 3258, 3471, 3500, 3587
Zero-point energy: 5.173 eV
Entropy at 298.15 K (vibrations below 60 cm^-1 counted as 60): 444.6 J/(mol K)
Rotational constants (GHz): 1.342, 0.759, 0.499

23
C8H11N3O
N 1.73 0.22 1.68
H 2.23 -2.65 -0.79
C -0.15 -0.25 -0.67
H -2.63 3.22 0.90
H 2.10 -1.87 1.34
C 1.43 -1.99 -1.12
H 2.04 0.18 2.64
N -0.67 0.67 0.23
C -0.55 -0.37 -2.00
C 1.32 -1.12 1.22
H -0.22 -1.41 -3.83
H 2.52 0.54 1.13
H 0.48 -1.42 1.86
H -0.07 0.85 1.03
O -2.54 1.38 -0.88
C -2.07 2.35 1.25
C 0.08 -1.31 -2.80
C 0.87 -1.10 -0.21
H -2.68 1.82 1.98
H -1.15 2.68 1.74
C -1.80 1.44 0.08
N 1.07 -2.11 -2.40
H -1.35 0.25 -2.38

### C=C[C@@H](O)OC(=O)C[Si](C)(C)C, C8H16O3Si

Frequencies (harmonic, cm-1): 24, 37, 61, 88, 122, 134, 150, 159, 163, 176, 183, 205, 218, 233, 265, 304, 350, 396, 510, 552, 578, 592, 652, 681, 684, 701, 705, 724, 728, 750, 817, 831, 874, 878, 883, 933, 963, 970, 996, 1016, 1041, 1112, 1156, 1198, 1281, 1291, 1294, 1297, 1303, 1319, 1390, 1435, 1454, 1456, 1459, 1460, 1470, 1471, 1476, 1491, 1706, 1750, 3027, 3028, 3028, 3049, 3069, 3110, 3111, 3112, 3113, 3115, 3117, 3137, 3164, 3188, 3261, 3780
Zero-point energy: 6.262 eV
Entropy at 298.15 K (vibrations below 60 cm^-1 counted as 60): 527.7 J/(mol K)
Rotational constants (GHz): 1.482, 0.424, 0.399

28
C8H16O3Si
H 0.26 -3.67 -0.87
C 0.90 -2.86 -0.53
H -0.98 2.32 -2.24
H 1.55 4.18 -0.84
H 0.92 1.28 -2.31
H 1.82 -3.29 -0.12
H -1.33 -3.61 1.77
H -1.41 3.79 -0.16
H 2.02 -0.94 1.93
C -0.62 -2.86 2.13
H 1.17 -2.26 -1.40
C -1.45 -0.97 -0.09
H 0.66 0.18 2.09
C 0.59 4.41 -0.42
C -0.98 0.06 -1.05
O -0.65 -0.15 -2.20
Si 0.04 -1.81 0.74
C -0.35 2.30 -1.35
H 1.58 0.13 0.59
H 0.19 -3.39 2.63
H -2.01 -1.73 -0.63
C -0.44 3.57 -0.58
H -2.07 -0.52 0.68
O 0.96 2.01 -1.69
C 1.18 -0.49 1.40
O -0.89 1.28 -0.48
H 0.47 5.32 0.13
H -1.13 -2.25 2.88